# Computed reaction energies (gas phase, 298.15 K, ±0.6 kcal/mol)

| reaction | type | reaction enthalpy (kcal/mol) | ΔG (kcal/mol) | log10 K |
| --- | --- | --- | --- | --- |
| CCCC(C)(C)Cl + chlorine, ClCl → CC(C)(Cl)CCCCl + hydrogen chloride, Cl | chlorination of a saturated carbon | -29.1 | -28.4 | 20.8 |
| CCCC(C)(C)Cl + chlorine, ClCl → CC(Cl)CC(C)(C)Cl + hydrogen chloride, Cl | chlorination of a saturated carbon | -30.5 | -29.5 | 21.6 |
| CCCC(C)(C)Cl + water, O → CCCC(C)(C)O + hydrogen chloride, Cl | exchange of chlorine for hydroxyl | 5.2 | 5.6 | -4.1 |
| CCCC(C)(C)Cl → CCC=C(C)C + hydrogen chloride, Cl | loss of hydrogen chloride | 16.8 | 5.2 | -3.8 |
| CCCC(C)(C)Cl + methane, C → CC(C)Cl + butane, CCCC | exchange of groups with methane | 5.8 | 3.7 | -2.7 |
| CCCC(C)(C)Cl + methane, C → CC(C)(C)Cl + propane, CCC | exchange of groups with methane | 2.1 | 1.3 | -0.9 |
| CCCC(C)(C)Cl → C=C(C)CCC + hydrogen chloride, Cl | loss of hydrogen chloride | 17.7 | 6.6 | -4.8 |
| COCC(C)CC#N + methane, C → CCC#N + CCCOC | exchange of groups with methane | 5.8 | 3.5 | -2.5 |
| COCC(C)CC#N + chlorine, ClCl → COCC(CCl)CC#N + hydrogen chloride, Cl | chlorination of a saturated carbon | -27.5 | -27.0 | 19.8 |
| COCC(C)CC#N + water, O → COCC(C)CC(N)=O | addition of water to the C≡N bond | -16.5 | -4.6 | 3.4 |
| COCC(C)CC#N + methane, C → CC(C)CC#N + dimethyl ether, COC | exchange of groups with methane | 6.4 | 4.9 | -3.6 |
| COCC(C)CC#N + chlorine, ClCl → CC(CC#N)COCCl + hydrogen chloride, Cl | chlorination of a saturated carbon | -32.1 | -31.3 | 23.0 |
| O=CCNCO + methane, C → formaldehyde, C=O + CCNCO | exchange of groups with methane | 11.6 | 9.8 | -7.2 |
| O=CCNCO + hydroxylamine, NO → OCNCC=NO + water, O | oxime formation | -10.6 | -9.6 | 7.1 |
| O=CCNCO + hydrogen peroxide, OO → O=C(O)CNCO + water, O | oxidation of the C(=O)-H group with hydrogen peroxide | -88.5 | -87.2 | 63.9 |
| O=CCNCO → O=CCNC=O + hydrogen, [H][H] | loss of hydrogen from the alcohol | 1.7 | -7.4 | 5.4 |
| O=CCNCO + methylamine, CN → CN=CCNCO + water, O | imine formation with methylamine | -3.9 | -2.5 | 1.8 |
| O=CCNCO + hydrogen, [H][H] → OCCNCO | hydrogenation of the C=O bond | -17.4 | -9.1 | 6.7 |
| O=CCNCO + chlorine, ClCl → O=CCNC(O)Cl + hydrogen chloride, Cl | chlorination of a saturated carbon | -34.7 | -34.5 | 25.3 |
| O=CCNCO + hydrogen cyanide, C#N → N#CC(O)CNCO | addition of hydrogen cyanide to the carbonyl group | -14.5 | -3.8 | 2.8 |
| CN1CCC(O)CC1 + chlorine, ClCl → CN1CCC(O)CC1Cl + hydrogen chloride, Cl | chlorination of a saturated carbon | -36.7 | -35.9 | 26.3 |
| CN1CCC(O)CC1 + chlorine, ClCl → CN1CCC(O)C(Cl)C1 + hydrogen chloride, Cl | chlorination of a saturated carbon | -32.9 | -32.2 | 23.6 |
| CN1CCC(O)CC1 → CN1CCC(=O)CC1 + hydrogen, [H][H] | loss of hydrogen from the alcohol | 15.0 | 6.0 | -4.4 |
| CN1CCC(O)CC1 → CN1CC=CCC1 + water, O | loss of water | 11.2 | -0.2 | 0.1 |
| CC(C)C(C)C(=O)O + methylamine, CN → CNC(=O)C(C)C(C)C + water, O | condensation of the acid with methylamine | -6.9 | -6.5 | 4.8 |
| CC(C)C(C)C(=O)O → CCC(C)C + carbon dioxide, O=C=O | loss of carbon dioxide | -6.0 | -16.7 | 12.3 |
| CC(C)C(C)C(=O)O + methanol, CO → COC(=O)C(C)C(C)C + water, O | esterification with methanol | -5.1 | -3.8 | 2.8 |
| CC(C)C(C)C(=O)O + chlorine, ClCl → CC(C)C(C)(Cl)C(=O)O + hydrogen chloride, Cl | chlorination of a saturated carbon | -28.4 | -27.2 | 20.0 |
| CC(C)C(C)C(=O)O + chlorine, ClCl → CC(C(=O)O)C(C)(C)Cl + hydrogen chloride, Cl | chlorination of a saturated carbon | -32.0 | -30.8 | 22.5 |
| CC(C)C(C)C(=O)O + methane, C → CC(C)C(C)C + formic acid, O=CO | exchange of groups with methane | 10.1 | 8.6 | -6.3 |
| CC(C)C(C)C(=O)O + methane, C → CC(C)C(=O)O + propane, CCC | exchange of groups with methane | 3.6 | 1.6 | -1.2 |
| Cc1nc(N)cs1 + chlorine, ClCl → Cc1nc(N)c(Cl)s1 + hydrogen chloride, Cl | chlorination of the aromatic ring | -25.8 | -25.4 | 18.6 |
| Cc1nc(N)cs1 + chlorine, ClCl → Nc1csc(CCl)n1 + hydrogen chloride, Cl | chlorination of a saturated carbon | -25.4 | -24.5 | 17.9 |
| Cc1nc(N)cs1 + nitric acid, O[N+](=O)[O-] → Cc1nc(N)c([N+](=O)[O-])s1 + water, O | nitration of the aromatic ring with nitric acid | -32.6 | -31.1 | 22.8 |
| CCCOc1ncon1 + chlorine, ClCl → CCCOc1noc(Cl)n1 + hydrogen chloride, Cl | chlorination of the aromatic ring | -25.6 | -25.1 | 18.4 |
| CCCOc1ncon1 + chlorine, ClCl → ClCCCOc1ncon1 + hydrogen chloride, Cl | chlorination of a saturated carbon | -28.6 | -27.8 | 20.4 |
| CCCOc1ncon1 + chlorine, ClCl → CCC(Cl)Oc1ncon1 + hydrogen chloride, Cl | chlorination of a saturated carbon | -30.1 | -29.5 | 21.6 |
| CCCOc1ncon1 + methane, C → ethane, CC + CCOc1ncon1 | exchange of groups with methane | 2.6 | 1.7 | -1.3 |
| CCCOc1ncon1 + nitric acid, O[N+](=O)[O-] → CCCOc1noc([N+](=O)[O-])n1 + water, O | nitration of the aromatic ring with nitric acid | -15.8 | -14.6 | 10.7 |
| C#Cc1cc[nH]n1 + chlorine, ClCl → C#Cc1n[nH]cc1Cl + hydrogen chloride, Cl | chlorination of the aromatic ring | -25.1 | -24.8 | 18.2 |
| C#Cc1cc[nH]n1 + nitric acid, O[N+](=O)[O-] → C#Cc1cc([N+](=O)[O-])[nH]n1 + water, O | nitration of the aromatic ring with nitric acid | -25.3 | -24.0 | 17.6 |
| C#Cc1cc[nH]n1 + chlorine, ClCl → C#Cc1cc(Cl)[nH]n1 + hydrogen chloride, Cl | chlorination of the aromatic ring | -25.8 | -25.4 | 18.6 |
| C#Cc1cc[nH]n1 + nitric acid, O[N+](=O)[O-] → C#Cc1n[nH]cc1[N+](=O)[O-] + water, O | nitration of the aromatic ring with nitric acid | -24.8 | -23.6 | 17.3 |
| C#Cc1cc[nH]n1 + hydrogen, [H][H] → C=Cc1cc[nH]n1 | hydrogenation of the C#C bond to C=C | -43.3 | -34.6 | 25.3 |